# Computed bond dissociation enthalpies of COCN(C)C=O (gas phase, 298.15 K, machine-learned potential, ±0.4 kcal/mol)

bond: radicals formed, bond dissociation enthalpy (kcal/mol)
C-O: methyl radical ([CH3]) + CN(C=O)C[O], 85.4
C-O: methoxy radical (C[O]) + [CH2]N(C)C=O, 82.4
C-N: [CH2]OC + C[N]C=O, 94.0
C-N: COC[N]C=O + methyl radical ([CH3]), 94.6
C-N: C[N]COC + formyl radical ([CH]=O), 95.1
C-H: [CH2]OCN(C)C=O + hydrogen atom ([H]), 97.2
C-H: CO[CH]N(C)C=O + hydrogen atom ([H]), 96.3
C-H: [CH2]N(C=O)COC + hydrogen atom ([H]), 94.4
C-H: COCN(C)[C]=O + hydrogen atom ([H]), 94.2